# Enthalpies of homolysis (calculated, isolated molecules, 298.15 K, ±0.019 eV)

## OCCC=CCCl

| bond | radicals formed | enthalpy of homolysis (eV) |
| --- | --- | --- |
| C-O | [OH] + [CH2]CC=CCCl | 4.139 |
| C-C | [CH2]O + [CH2]C=CCCl | 3.158 |
| C-C | [CH2]CO + [CH]=CCCl | 4.468 |
| C-C | [CH]=CCCO + [CH2]Cl | 4.328 |
| C-Cl | [CH2]C=CCCO + [Cl] | 3.039 |
| O-H | [O]CCC=CCCl + [H] | 4.600 |
| C-H | O[CH]CC=CCCl + [H] | 4.156 |
| C-H | OC[CH]C=CCCl + [H] | 3.798 |
| C-H | OCC[C]=CCCl + [H] | 4.705 |
| C-H | OCCC=[C]CCl + [H] | 4.775 |
| C-H | OCCC=C[CH]Cl + [H] | 3.730 |

## [SiH3]C=CCCl

| bond | radicals formed | enthalpy of homolysis (eV) |
| --- | --- | --- |
| C-Si | [SiH3] + [CH]=CCCl | 4.237 |
| C-C | [CH]=C[SiH3] + [CH2]Cl | 4.177 |
| C-Cl | [CH2]C=C[SiH3] + [Cl] | 2.979 |
| Si-H | [SiH2]C=CCCl + [H] | 3.915 |
| C-H | [SiH3][C]=CCCl + [H] | 4.502 |
| C-H | [SiH3]C=[C]CCl + [H] | 4.586 |
| C-H | [SiH3]C=C[CH]Cl + [H] | 3.603 |

## COC(=O)C=CCO

| bond | radicals formed | enthalpy of homolysis (eV) |
| --- | --- | --- |
| C-O | [CH3] + [O]C(=O)C=CCO | 3.800 |
| C-O | C[O] + O=[C]C=CCO | 4.334 |
| C-C | CO[C]=O + [CH]=CCO | 4.608 |
| C-C | [CH]=CC(=O)OC + [CH2]O | 4.317 |
| C-O | [CH2]C=CC(=O)OC + [OH] | 3.350 |
| C-H | [CH2]OC(=O)C=CCO + [H] | 4.292 |
| C-H | COC(=O)[C]=CCO + [H] | 4.847 |
| C-H | COC(=O)C=[C]CO + [H] | 4.648 |
| C-H | COC(=O)C=C[CH]O + [H] | 3.038 |
| O-H | COC(=O)C=CC[O] + [H] | 4.576 |

## COCC=CCO

| bond | radicals formed | enthalpy of homolysis (eV) |
| --- | --- | --- |
| C-O | [CH3] + [O]CC=CCO | 3.637 |
| C-O | C[O] + [CH2]C=CCO | 3.050 |
| C-C | [CH2]OC + [CH]=CCO | 4.219 |
| C-C | [CH]=CCOC + [CH2]O | 4.243 |
| C-O | [CH2]C=CCOC + [OH] | 3.440 |
| C-H | [CH2]OCC=CCO + [H] | 4.179 |
| C-H | CO[CH]C=CCO + [H] | 3.486 |
| C-H | COC[C]=CCO + [H] | 4.683 |
| C-H | COCC=[C]CO + [H] | 4.673 |
| C-H | COCC=C[CH]O + [H] | 3.296 |
| O-H | COCC=CC[O] + [H] | 4.547 |